Relaxed molecules, calculated positions (Å). Atoms in the order of the SMILES, hydrogens last

CN(C)NC(=O)NC#N

17
CN(C)NC(=O)NC#N
C 0.100 -1.109 1.759
N -0.215 -0.550 0.451
C -0.893 -1.523 -0.402
N 0.967 -0.102 -0.158
C 0.972 1.085 -0.854
O 1.849 1.410 -1.613
N -0.128 1.880 -0.548
C -0.286 3.096 -1.084
N -0.457 4.152 -1.530
H 0.763 -1.979 1.682
H 0.584 -0.348 2.363
H -0.826 -1.417 2.240
H -1.815 -1.834 0.082
H -0.271 -2.409 -0.579
H -1.131 -1.058 -1.356
H 1.600 -0.795 -0.538
H -0.815 1.499 0.085

Bonds of each atom but hydrogen, with their lengths:
C1: N2 1.457, H10 1.097, H11 1.085, H12 1.088
N2: C1 1.457, C3 1.461, N4 1.403
C3: N2 1.461, H13 1.087, H14 1.097, H15 1.088
N4: N2 1.403, C5 1.376, H16 1.013
C5: N4 1.376, O6 1.205, N7 1.391
O6: C5 1.205
N7: C5 1.391, C8 1.338, H17 1.009
C8: N7 1.338, N9 1.159
N9: C8 1.159

Double bond: C5=O6
Triple bond: C8#N9

CC(C)C(=C=O)Cc1ccc([N+](=O)[O-])cc1

29
CC(C)C(=C=O)Cc1ccc([N+](=O)[O-])cc1
C -2.582 -0.031 -2.225
C -1.157 -0.069 -1.689
C -0.155 0.245 -2.797
C -0.836 -1.396 -1.031
C -1.731 -2.360 -0.995
O -2.519 -3.218 -0.960
C 0.512 -1.632 -0.388
C 0.822 -0.607 0.677
C 1.979 0.167 0.606
C 2.267 1.115 1.580
C 1.376 1.273 2.627
N 1.666 2.274 3.660
O 0.869 2.386 4.580
O 2.687 2.935 3.538
C 0.215 0.520 2.733
C -0.055 -0.418 1.747
H -2.720 -0.776 -3.010
H -2.800 0.947 -2.651
H -3.310 -0.226 -1.437
H -1.061 0.702 -0.917
H -0.195 -0.518 -3.574
H -0.384 1.210 -3.249
H 0.865 0.292 -2.416
H 0.539 -2.630 0.054
H 1.298 -1.606 -1.146
H 2.663 0.028 -0.220
H 3.155 1.724 1.537
H -0.450 0.677 3.567
H -0.962 -1.004 1.799

Bonds of each atom but hydrogen, with their lengths:
C1: C2 1.523, H17 1.091, H18 1.089, H19 1.090
C2: C1 1.523, C3 1.527, C4 1.516, H20 1.095
C3: C2 1.527, H21 1.090, H22 1.090, H23 1.090
C4: C2 1.516, C5 1.316, C7 1.512
C5: C4 1.316, O6 1.165
O6: C5 1.165
C7: C4 1.512, C8 1.510, H24 1.092, H25 1.092
C8: C7 1.510, C9 1.394, C16 1.396
C9: C8 1.394, C10 1.389, H26 1.081
C10: C9 1.389, C11 1.384, H27 1.078
C11: C10 1.384, N12 1.467, C15 1.388
N12: C11 1.467, O13 1.222, O14 1.222
O13: N12 1.222
O14: N12 1.222
C15: C11 1.388, C16 1.387, H28 1.078
C16: C8 1.396, C15 1.387, H29 1.081

Double bonds: C4=C5, C5=O6, N12=O13
Aromatic bonds: C8:C9, C8:C16, C9:C10, C10:C11, C11:C15, C15:C16

CO/C(C)=N\C[N+](=O)[O-]

17
CO/C(C)=N\C[N+](=O)[O-]
C 0.918 1.496 1.154
O -0.078 0.636 0.610
C 0.026 0.227 -0.672
C 1.023 0.884 -1.567
N -0.733 -0.694 -1.116
C -1.629 -1.279 -0.172
N -0.925 -2.117 0.887
O -1.668 -2.622 1.714
O 0.282 -2.248 0.846
H 0.966 2.440 0.613
H 1.892 1.011 1.146
H 0.615 1.682 2.178
H 2.035 0.725 -1.199
H 0.849 1.958 -1.621
H 0.928 0.449 -2.555
H -2.209 -0.563 0.407
H -2.294 -1.984 -0.659

Bonds of each atom but hydrogen, with their lengths:
C1: O2 1.424, H10 1.089, H11 1.088, H12 1.084
O2: C1 1.424, C3 1.350
C3: O2 1.350, C4 1.492, N5 1.273
C4: C3 1.492, H13 1.089, H14 1.089, H15 1.084
N5: C3 1.273, C6 1.427
C6: N5 1.427, N7 1.523, H16 1.088, H17 1.085
N7: C6 1.523, O8 1.221, O9 1.215
O8: N7 1.221
O9: N7 1.215

Double bonds: C3=N5, N7=O8

C3=N5 Z: O2 and C6 on the same side